# Computed reaction enthalpies from bond strengths (isolated molecules, 298.15 K, bond dissociation enthalpies in kcal/mol, ±0.5 kcal/mol)

CC(C)(C)CC=CN + hydrogen, [H][H] → CC(C)CC=CN + methane, C: ΔH -9.9 kcal/mol
  broken: C-C in CC(C)(C)CC=CN 88.1, H-H in hydrogen, [H][H] 104.1
  formed: C-H in CC(C)CC=CN 97.4, C-H in methane, C 104.7

CC(C)C=CCBr + hydrogen fluoride, F → CC(C)F + C=CCBr: ΔH 9.8 kcal/mol
  broken: C-C in CC(C)C=CCBr 100.5, F-H in hydrogen fluoride, F 136.3
  formed: C-F in CC(C)F 115.3, C-H in C=CCBr 111.7

CC(C)C=CCC(=O)O + bromine, BrBr → O=C(O)Br + CC(C)C=CCBr: ΔH -1.7 kcal/mol
  broken: C-C in CC(C)C=CCC(=O)O 78.0, Br-Br in bromine, BrBr 46.0
  formed: C-Br in O=C(O)Br 68.8, C-Br in CC(C)C=CCBr 56.9

CC(C)CC=CC#N + hydrogen chloride, Cl → CC(C)Cl + CC=CC#N: ΔH 3.9 kcal/mol
  broken: C-C in CC(C)CC=CC#N 71.9, Cl-H in hydrogen chloride, Cl 103.0
  formed: C-Cl in CC(C)Cl 85.3, C-H in CC=CC#N 85.7

CC(C)CC=CCC#N + ammonia, N → N#CCC=CCN + propane, CCC: ΔH 11.4 kcal/mol
  broken: C-C in CC(C)CC=CCC#N 74.2, N-H in ammonia, N 107.2
  formed: C-N in N#CCC=CCN 71.6, C-H in propane, CCC 98.4

CC(C)CC=CF + ammonia, N → NCC=CF + propane, CCC: ΔH 11.8 kcal/mol
  broken: C-C in CC(C)CC=CF 73.5, N-H in ammonia, N 107.2
  formed: C-N in NCC=CF 70.5, C-H in propane, CCC 98.4